# Computed bond dissociation enthalpy by substituent (gas phase, 298.15 K, ±0.02 eV)

substituent: molecule | product | bond dissociation enthalpy (eV)
- phenyl: O=CN(CF)Cc1ccccc1 | O=C[N]CF + [CH2]c1ccccc1 | 3.682
- vinyl: C=CCN(C=O)CF | [CH2]C=C + O=C[N]CF | 3.563
- 4-methylphenyl: Cc1ccc(CN(C=O)CF)cc1 | [CH2]c1ccc(C)cc1 + O=C[N]CF | 3.679
- H: CN(C=O)CF | [CH3] + O=C[N]CF | 4.152
- trimethylsilyl: C[Si](C)(C)CN(C=O)CF | [CH2][Si](C)(C)C + O=C[N]CF | 4.034
- hydroxy: O=CN(CO)CF | O=C[N]CF + [CH2]O | 4.232